# Computed conformers (isolated molecules, atoms numbered as in the SMILES, hydrogens last, ±0.1 kcal/mol)

## NC(=O)c1ccnc(C=O)n1

| conformer | shape | ΔE (kcal/mol) |
| --- | --- | --- |
| 1 | H12-N1-C2-O3 -180°; N1-C2-C4-C5 -180°; N7-C8-C9-O10 180° | 0.00 |
| 2 | H12-N1-C2-O3 0°; N1-C2-C4-C5 180°; N7-C8-C9-O10 -1° | 1.31 |

16
NC(=O)c1ccnc(C=O)n1 conformer 1, 0.00 kcal/mol
N 1.16 -1.98 -1.50
C 0.88 -1.95 -0.18
O 1.11 -2.84 0.61
C 0.23 -0.67 0.27
C -0.10 -0.50 1.61
C -0.69 0.71 1.95
N -0.93 1.66 1.05
C -0.56 1.39 -0.20
C -0.85 2.49 -1.19
O -0.58 2.41 -2.36
N 0.01 0.28 -0.64
H 0.93 -1.19 -2.07
H 1.59 -2.80 -1.88
H 0.10 -1.29 2.32
H -0.98 0.92 2.97
H -1.32 3.37 -0.75

16
NC(=O)c1ccnc(C=O)n1 conformer 2, 1.31 kcal/mol
N -1.67 -2.16 0.10
C -0.50 -1.95 0.72
O 0.05 -2.73 1.48
C 0.14 -0.61 0.41
C 1.35 -0.27 0.99
C 1.87 0.97 0.66
N 1.25 1.81 -0.17
C 0.09 1.38 -0.67
C -0.65 2.28 -1.62
O -0.29 3.37 -1.94
N -0.50 0.21 -0.43
H -2.15 -3.02 0.25
H -2.04 -1.45 -0.51
H 1.84 -0.96 1.66
H 2.81 1.31 1.07
H -1.59 1.83 -1.99

## CNS(=O)(=O)c1cccc(F)c1

| conformer | shape | ΔE (kcal/mol) |
| --- | --- | --- |
| 1 | C1-N2-S3-O4 -177°; N2-S3-C6-C7 92° | 0.00 |
| 2 | C1-N2-S3-O4 162°; N2-S3-C6-C7 108° | 0.87 |
| 3 | C1-N2-S3-O4 -29°; N2-S3-C6-C7 -103° | 0.89 |
| 4 | C1-N2-S3-O4 -28°; N2-S3-C6-C7 77° | 0.92 |